## Geometry (calculated, gas phase, Å, at the energy minimum)

### C=CC[C@H](CC=O)CC1CC1, C10H16O

27
C=CC[C@H](CC=O)CC1CC1 C10H16O
C 2.83 2.55 -0.45
C 1.64 2.17 0.00
C 0.72 1.23 -0.71
C 0.40 -0.03 0.10
C 1.66 -0.87 0.29
C 1.56 -1.91 1.37
O 0.62 -2.04 2.12
C -0.70 -0.87 -0.57
C -2.05 -0.22 -0.53
C -3.27 -1.09 -0.43
C -2.83 -0.28 0.76
H 3.46 3.23 0.12
H 3.21 2.20 -1.40
H 1.30 2.54 0.96
H 1.14 0.95 -1.68
H -0.22 1.75 -0.91
H 0.04 0.27 1.09
H 1.94 -1.38 -0.64
H 2.52 -0.24 0.55
H 2.44 -2.57 1.46
H -0.41 -1.08 -1.60
H -0.77 -1.83 -0.05
H -2.17 0.68 -1.11
H -3.12 -2.16 -0.39
H -4.17 -0.78 -0.95
H -2.37 -0.81 1.58
H -3.43 0.58 1.04

Rotational constants (GHz): 1.278, 0.707, 0.510

### C=CC[C@H](CC=O)CCC#N, C9H13NO

24
C=CC[C@H](CC=O)CCC#N C9H13NO
C -1.16 2.20 2.53
C -0.40 1.12 2.34
C -0.80 -0.06 1.50
C 0.15 -0.29 0.31
C 0.07 0.87 -0.68
C 1.32 1.10 -1.48
O 2.38 0.58 -1.26
C -0.18 -1.65 -0.32
C 0.70 -2.08 -1.50
C 0.33 -1.40 -2.74
N 0.01 -0.85 -3.71
H -0.82 3.02 3.15
H -2.14 2.28 2.09
H 0.58 1.07 2.80
H -0.80 -0.96 2.12
H -1.82 0.08 1.13
H 1.17 -0.33 0.69
H -0.11 1.81 -0.14
H -0.77 0.76 -1.37
H 1.22 1.84 -2.30
H -0.07 -2.41 0.46
H -1.23 -1.66 -0.62
H 1.75 -1.87 -1.30
H 0.59 -3.15 -1.67

Rotational constants (GHz): 1.850, 0.648, 0.569

### C=CC[C@H](CC=O)COC(C)=O, C9H14O3

26
C=CC[C@H](CC=O)COC(C)=O C9H14O3
C 2.97 1.57 0.29
C 2.39 0.97 -0.75
C 0.91 0.92 -0.98
C 0.35 -0.51 -0.90
C -1.10 -0.55 -1.37
C -1.27 -0.41 -2.85
O -0.36 -0.39 -3.65
C 0.50 -1.09 0.50
O -0.21 -0.30 1.47
C -1.40 -0.77 1.90
C -1.99 0.14 2.93
O -1.91 -1.79 1.49
H 4.04 1.58 0.41
H 2.37 2.07 1.05
H 3.01 0.47 -1.49
H 0.40 1.55 -0.25
H 0.69 1.31 -1.97
H 0.93 -1.15 -1.56
H -1.59 -1.48 -1.08
H -1.70 0.24 -0.89
H -2.31 -0.34 -3.20
H 1.54 -1.05 0.81
H 0.13 -2.11 0.54
H -2.96 -0.23 3.23
H -2.08 1.15 2.52
H -1.32 0.20 3.79

Rotational constants (GHz): 1.009, 0.666, 0.447

### C=CC[C@H](CC=O)Cc1ccc(OC)cc1, C14H18O2

34
C=CC[C@H](CC=O)Cc1ccc(OC)cc1 C14H18O2
C -1.64 4.23 -0.34
C -1.06 3.05 -0.60
C -0.82 1.98 0.41
C -1.59 0.69 0.11
C -3.09 0.90 0.24
C -3.93 -0.17 -0.40
O -3.49 -1.06 -1.08
C -1.12 -0.46 1.02
C 0.28 -0.91 0.72
C 0.55 -1.66 -0.42
C 1.84 -2.07 -0.74
C 2.90 -1.72 0.09
O 4.19 -2.07 -0.12
C 4.47 -2.84 -1.27
C 2.65 -0.97 1.24
C 1.36 -0.57 1.54
H -1.96 4.49 0.66
H -1.79 4.97 -1.12
H -0.75 2.83 -1.62
H -1.10 2.34 1.41
H 0.24 1.74 0.44
H -1.38 0.40 -0.93
H -3.38 0.97 1.30
H -3.40 1.85 -0.21
H -5.01 -0.08 -0.23
H -1.19 -0.13 2.06
H -1.80 -1.30 0.89
H -0.27 -1.94 -1.07
H 2.00 -2.66 -1.63
H 5.53 -3.03 -1.26
H 3.93 -3.80 -1.24
H 4.19 -2.31 -2.18
H 3.48 -0.71 1.88
H 1.18 0.01 2.44

Rotational constants (GHz): 0.849, 0.247, 0.216

### C=CC[C@H](CC=O)SC, C7H12OS

21
C=CC[C@H](CC=O)SC C7H12OS
C -2.02 1.29 -1.94
C -0.80 1.40 -1.42
C 0.22 0.30 -1.42
C 0.63 -0.17 -0.01
C -0.56 -0.71 0.77
C -1.09 -2.02 0.27
O -0.59 -2.67 -0.62
S 1.43 1.21 0.86
C 2.28 0.29 2.15
H -2.72 2.11 -1.92
H -2.34 0.37 -2.41
H -0.51 2.34 -0.95
H 1.13 0.64 -1.93
H -0.17 -0.56 -1.96
H 1.37 -0.95 -0.13
H -1.38 0.01 0.78
H -0.30 -0.87 1.83
H -2.00 -2.39 0.78
H 2.85 1.02 2.73
H 2.96 -0.44 1.72
H 1.58 -0.20 2.82

Rotational constants (GHz): 1.523, 1.058, 0.709